**Calculated acidities (isolated molecules, 298.15 K, ±0.5 kcal/mol)**

O=C(O)C1CC1C(F)F

ion formed: atom; deprotonation enthalpy (kcal/mol)
O=C([O-])C1CC1C(F)F: O; 337.0
O=C(O)[C-]1CC1C(F)F: C; 369.9

O=CCC([SiH3])Cc1ccc([N+](=O)[O-])cc1

O=C[CH-]C([SiH3])Cc1ccc([N+](=O)[O-])cc1: C; 344.6

C=CC1CC(NC(C)=O)CCC1=O

C=C[C-]1CC(NC(C)=O)CCC1=O: C; 345.4
C=CC1CC([N-]C(C)=O)CCC1=O: N; 350.9
C=CC1CC(NC(C)=O)C[CH-]C1=O: C; 358.1
C=CC1CC(NC([CH2-])=O)CCC1=O: C; 370.0

COC(=O)CCCCCC=O

COC(=O)CCCC[CH-]C=O: C; 360.4
COC(=O)[CH-]CCCCC=O: C; 365.9

COCCCC#N

COCC[CH-]C#N: C; 373.4

O=C(C=C(O)S)Cc1ccco1

O=C(C=C(O)[S-])Cc1ccco1: S; 323.5
O=C(C=C([O-])S)Cc1ccco1: O; 326.3